Heats of reaction, computed (isolated molecules, 298.15 K, ±0.8 kcal/mol):

{"reaction": "O=Cc1nc2ccc(C3CC3)cc2[nH]1 + CN -> CN=Cc1nc2ccc(C3CC3)cc2[nH]1 + O", "type": "imine formation with methylamine", "delta_h_kcal_per_mol": -7.3}
{"reaction": "O=Cc1nc2ccc(C3CC3)cc2[nH]1 + ClCl -> O=Cc1nc2ccc(C3CC3)c(Cl)c2[nH]1 + Cl", "type": "chlorination of the aromatic ring", "delta_h_kcal_per_mol": -28.6}
{"reaction": "O=Cc1nc2ccc(C3CC3)cc2[nH]1 + [H][H] -> OCc1nc2ccc(C3CC3)cc2[nH]1", "type": "hydrogenation of the C=O bond", "delta_h_kcal_per_mol": -15.1}
{"reaction": "O=Cc1nc2ccc(C3CC3)cc2[nH]1 + O[N+](=O)[O-] -> O=Cc1nc2c([N+](=O)[O-])cc(C3CC3)cc2[nH]1 + O", "type": "nitration of the aromatic ring with nitric acid", "delta_h_kcal_per_mol": -25.3}